Computed effects of one substituent (isolated molecules, 298.15 K, machine-learned potential, ±2 kJ/mol):

Addition of methanol to the carbonyl group with CO:

substituent,molecule,product,reaction enthalpy (kJ/mol)
H,COC(=O)C(O)C(C)=O,COC(=O)C(O)C(C)(O)OC,-50
4-aminophenyl,COC(=O)C(O)C(=O)Cc1ccc(N)cc1,COC(=O)C(O)C(O)(Cc1ccc(N)cc1)OC,-48
4-chlorophenyl,COC(=O)C(O)C(=O)Cc1ccc(Cl)cc1,COC(=O)C(O)C(O)(Cc1ccc(Cl)cc1)OC,-50
acetamido,COC(=O)C(O)C(=O)CNC(C)=O,COC(=O)C(O)C(O)(CNC(C)=O)OC,-58
acetoxy,COC(=O)C(O)C(=O)COC(C)=O,COC(=O)C(O)C(O)(COC(C)=O)OC,-44
chloromethyl,COC(=O)C(O)C(=O)CCCl,COC(=O)C(O)C(O)(CCCl)OC,-50

Bond dissociation enthalpy:

substituent,molecule,product,bond dissociation enthalpy (kJ/mol)
carboxy,CC(=O)OCC(=O)NCC(=O)O,CC(=O)OCC(=O)[N]CC(=O)O + [H],462
isopropyl,CC(=O)OCC(=O)NCC(C)C,CC(=O)OCC(=O)[N]CC(C)C + [H],451
acetamido,CC(=O)NCNC(=O)COC(C)=O,CC(=O)NC[N]C(=O)COC(C)=O + [H],465
ethyl,CCCNC(=O)COC(C)=O,CCC[N]C(=O)COC(C)=O + [H],451
chloro,CC(=O)OCC(=O)NCCl,CC(=O)OCC(=O)[N]CCl + [H],473
formyl,CC(=O)OCC(=O)NCC=O,CC(=O)OCC(=O)[N]CC=O + [H],461
silyl,CC(=O)OCC(=O)NC[SiH3],CC(=O)OCC(=O)[N]C[SiH3] + [H],429
4-fluorophenyl,CC(=O)OCC(=O)NCc1ccc(F)cc1,CC(=O)OCC(=O)[N]Cc1ccc(F)cc1 + [H],450
mercapto,CC(=O)OCC(=O)NCS,CC(=O)OCC(=O)[N]CS + [H],450
trifluoromethyl,CC(=O)OCC(=O)NCC(F)(F)F,CC(=O)OCC(=O)[N]CC(F)(F)F + [H],457
hydroxy,CC(=O)OCC(=O)NCO,CC(=O)OCC(=O)[N]CO + [H],458
dihydroxyboryl,CC(=O)OCC(=O)NCB(O)O,CC(=O)OCC(=O)[N]CB(O)O + [H],437